Calculated electron affinities of radicals (gas phase, 298.15 K, ±1.9 kJ/mol)

radical: anion; electron affinity (kJ/mol)
[C]#Cc1cnccn1: [C-]#Cc1cnccn1; 352.2